Calculated molecules in contact (isolated molecules, best geometry found, against the relaxed molecules far apart, ±0.4 kJ/mol):

pair: energy gained on contact (kJ/mol); closest contact
C=COCC=O with benzonitrile (N#Cc1ccccc1): 14.8; H···C 2.84 Å
CSC1C=C1 with acetylene (C#C): 16.0; H···H 2.57 Å
C=CC[C@@H](O)Cl with hydrogen cyanide (C#N): 19.3; O···H 2.12 Å
C=CCN1CC1 with methyl formate (COC=O): 21.3; H···O 2.48 Å
CP(C)CCN with fluorobenzene (Fc1ccccc1): 21.5; N···H 2.48 Å
trimethylamine (CN(C)C) with acetamide (CC(N)=O): 39.2; N···H 1.95 Å

25
C=COCC=O and N#Cc1ccccc1, energy gained on contact 14.8 kJ/mol
C 1.15 -2.48 1.36
C 0.56 -1.64 2.21
O -0.58 -0.92 2.02
C -1.22 -1.13 0.79
C -2.46 -0.28 0.70
O -2.83 0.50 1.55
H 2.05 -2.98 1.68
H 0.77 -2.70 0.38
H 0.96 -1.44 3.19
H -1.52 -2.18 0.68
H -0.58 -0.88 -0.06
H -3.02 -0.42 -0.24
N 1.20 -0.19 -4.37
C 0.99 0.29 -3.33
C 0.72 0.87 -2.05
C 1.62 0.66 -0.99
C 1.34 1.21 0.25
C 0.19 1.96 0.45
C -0.69 2.17 -0.60
C -0.43 1.62 -1.85
H 2.50 0.06 -1.15
H 2.02 1.03 1.08
H -0.03 2.36 1.43
H -1.59 2.75 -0.45
H -1.11 1.78 -2.68

15
CSC1C=C1 and C#C, energy gained on contact 16.0 kJ/mol
C -0.44 1.00 -1.79
S 0.61 -0.46 -1.64
C -0.49 -1.48 -0.65
C -0.43 -1.48 0.85
C 0.08 -2.52 0.25
H -1.38 0.75 -2.27
H 0.10 1.72 -2.41
H -0.62 1.45 -0.82
H -1.44 -1.66 -1.16
H -0.64 -0.93 1.74
H 0.58 -3.47 0.29
C 0.86 2.10 2.38
C 1.18 1.44 1.43
H 0.58 2.69 3.22
H 1.45 0.85 0.58

16
C=CC[C@@H](O)Cl and C#N, energy gained on contact 19.3 kJ/mol
C -0.46 1.08 -2.33
C -1.02 1.12 -1.12
C -1.51 -0.09 -0.40
C -0.55 -0.53 0.69
O 0.73 -0.77 0.21
Cl -0.50 0.73 2.00
H -0.09 1.97 -2.81
H -0.38 0.15 -2.88
H -1.08 2.07 -0.59
H -1.60 -0.93 -1.09
H -2.49 0.09 0.05
H -0.88 -1.43 1.19
H 0.93 -0.08 -0.44
C 2.94 -1.13 2.48
N 3.76 -1.27 3.29
H 2.19 -0.99 1.73